Computed forces (±0.014 nN), one bond to hydrogen stretched or pressed. Atoms in the order of the SMILES, hydrogens last

| molecule | bond | relaxed length (pm) | length (pm) | force on H, away from its neighbour (nN) | energy above the relaxed shape (zJ) |
| --- | --- | --- | --- | --- | --- |
| C#CC[C@H]1N[C@@H]1S | S7–H14 | 133.8 | 174.0 | -6.071 | 174 |
| NC(=O)c1cccc(/C=C\C(=O)O)c1 | N1–H15 | 100.4 | 120.4 | -8.061 | 99 |